Calculated enthalpies of isomers of C9H9N5O2 (gas phase, 298.15 K, ±0.3 kcal/mol)

isomer: relative enthalpy (kcal/mol)
O/N=C\c1cccc([C@@H](O)c2nn[nH]n2)c1: 2.3
O/N=C/c1cccc([C@@H](O)c2nn[nH]n2)c1: 0.0